## Bonds broken and formed (computed, isolated molecules, 298.15 K, bond dissociation enthalpies in kJ/mol, ±1.8 kJ/mol)

CCC(C)=S + chloromethane, CCl → methane, C + CCC(=S)CCl; broken H-C in CCC(C)=S 349.0, C-Cl in chloromethane, CCl 349.7; formed H-C in methane, C 438.0, C-Cl in CCC(=S)CCl 268.0; ΔH 698.7 - 706.0 = -7.3 kJ/mol